## Conformers, calculated (isolated molecules, atoms numbered as in the SMILES, hydrogens last, ±0.1 kcal/mol)

### C[C@H]1CNCCO1

conformer: shape | ΔE (kcal/mol)
1: C1 on C2 equatorial | 0.00
2: differs in other angles | 7.37

18
C[C@H]1CNCCO1 conformer 1, 0.00 kcal/mol
C -1.479 0.986 -1.509
C -0.543 0.045 -0.790
C 0.806 0.677 -0.499
N 1.626 -0.268 0.249
C 0.968 -0.622 1.500
C -0.377 -1.234 1.168
O -1.177 -0.329 0.428
H -1.058 1.282 -2.469
H -2.437 0.501 -1.683
H -1.649 1.879 -0.909
H -0.375 -0.860 -1.388
H 1.306 0.919 -1.438
H 0.628 1.613 0.053
H 2.534 0.133 0.434
H 1.579 -1.348 2.036
H 0.805 0.248 2.151
H -0.224 -2.153 0.590
H -0.934 -1.469 2.073

18
C[C@H]1CNCCO1 conformer 2, 7.37 kcal/mol
C 0.048 -2.275 -0.473
C 0.372 -0.831 -0.176
C -0.357 0.129 -1.095
N 0.114 1.495 -0.845
C 0.473 1.705 0.562
C -0.279 0.768 1.485
O 0.013 -0.593 1.187
H -1.028 -2.439 -0.422
H 0.401 -2.547 -1.467
H 0.528 -2.921 0.257
H 1.449 -0.666 -0.293
H -0.160 -0.140 -2.133
H -1.433 0.005 -0.916
H -0.602 2.154 -1.114
H 1.545 1.543 0.691
H 0.269 2.740 0.835
H 0.004 0.929 2.524
H -1.356 0.944 1.393

### CC[C@H]1CN(C(=O)O)CCO1

1: C1-C2-C3-C4 177°; C4-N5-C6-O7 -9°; N5-C6-O8-H20 179° | 0.00
2: C1-C2-C3-C4 65°; C4-N5-C6-O7 -7°; N5-C6-O8-H20 179° | 0.40
3: C1-C2-C3-C4 64°; C4-N5-C6-O7 173°; N5-C6-O8-H20 -179° | 0.44
4: C1-C2-C3-C4 -61°; C4-N5-C6-O7 -8°; N5-C6-O8-H20 179° | 1.03
5: C1-C2-C3-C4 178°; C4-N5-C6-O7 179°; N5-C6-O8-H20 -179° | 5.00

### CC[C@H]1CN(C(=O)OC)CCO1

1: C1-C2-C3-C4 177°; C4-N5-C6-O7 -10°; N5-C6-O8-C9 177° | 0.00
2: C1-C2-C3-C4 178°; C4-N5-C6-O7 168°; N5-C6-O8-C9 -178° | 0.01
3: C1-C2-C3-C4 177°; C4-N5-C6-O7 -166°; N5-C6-O8-C9 178° | 0.26
4: C1-C2-C3-C4 66°; C4-N5-C6-O7 -10°; N5-C6-O8-C9 178° | 0.41

### CC[C@H]1CN(CO)CCO1

1: C1-C2-C3-C4 178°; C4-N5-C6-O7 -69°; N5-C6-O7-H21 -53°; C2 on C3 equatorial; C6 on N5 equatorial | 0.00
2: C1-C2-C3-C4 65°; C4-N5-C6-O7 -169°; N5-C6-O7-H21 53°; C2 on C3 equatorial; C6 on N5 equatorial | 0.45
3: C1-C2-C3-C4 65°; C4-N5-C6-O7 60°; N5-C6-O7-H21 74°; C2 on C3 equatorial; C6 on N5 equatorial | 0.60
4: C1-C2-C3-C4 -62°; C4-N5-C6-O7 -169°; N5-C6-O7-H21 53°; C2 on C3 equatorial; C6 on N5 equatorial | 0.95
5: C1-C2-C3-C4 -61°; C4-N5-C6-O7 66°; N5-C6-O7-H21 -75°; C2 on C3 equatorial; C6 on N5 equatorial | 1.12

### CC[C@H]1CN(Cc2ccccc2)CCO1

1: C1-C2-C3-C4 178°; C4-N5-C6-C7 -66°; N5-C6-C7-C8 -57°; C2 on C3 equatorial; C6 on N5 equatorial | 0.00
2: C1-C2-C3-C4 178°; C4-N5-C6-C7 -172°; N5-C6-C7-C8 -122°; C2 on C3 equatorial; C6 on N5 equatorial | 0.02
3: C1-C2-C3-C4 66°; C4-N5-C6-C7 -66°; N5-C6-C7-C8 -57°; C2 on C3 equatorial; C6 on N5 equatorial | 0.41
4: C1-C2-C3-C4 67°; C4-N5-C6-C7 -173°; N5-C6-C7-C8 54°; C2 on C3 equatorial; C6 on N5 equatorial | 0.51
5: C1-C2-C3-C4 -61°; C4-N5-C6-C7 -66°; N5-C6-C7-C8 -58°; C2 on C3 equatorial; C6 on N5 equatorial | 0.98

### CC[C@H]1CN(NC(C)=O)CCO1

1: C1-C2-C3-C4 64°; C4-N5-N6-C7 -121°; N5-N6-C7-C8 2°; C2 on C3 equatorial; N6 on N5 equatorial | 0.00
2: C1-C2-C3-C4 -62°; C4-N5-N6-C7 -116°; N5-N6-C7-C8 -3°; C2 on C3 equatorial; N6 on N5 equatorial | 0.47
3: C1-C2-C3-C4 178°; C4-N5-N6-C7 121°; N5-N6-C7-C8 -2°; C2 on C3 equatorial; N6 on N5 axial | 2.30
4: C1-C2-C3-C4 177°; C4-N5-N6-C7 -68°; N5-N6-C7-C8 179°; C2 on C3 equatorial; N6 on N5 axial | 4.88
5: C1-C2-C3-C4 178°; C4-N5-N6-C7 152°; N5-N6-C7-C8 176°; C2 on C3 equatorial; N6 on N5 axial | 5.11